Heats of reaction (computed, gas phase, 298.15 K, from a machine-learned potential, ±0.7 kcal/mol):

reaction: type | ΔH (kcal/mol)
- COCCc1cc(Br)cc([N+](=O)[O-])c1 + water, O -> COCCc1cccc(Br)c1 + nitric acid, O[N+](=O)[O-]: reverse of the nitration of the aromatic ring with nitric acid | 29.8
- COCCc1cccc(Cl)c1 + hydrogen bromide, Br -> COCCc1cccc(Br)c1 + hydrogen chloride, Cl: reverse of the exchange of bromine for chlorine | -1.1
- CCOC + Cc1cccc(Br)c1 -> COCCc1cccc(Br)c1 + methane, C: reverse of the exchange of groups with methane | -2.6
- COCC(Cl)c1cccc(Br)c1 + hydrogen chloride, Cl -> COCCc1cccc(Br)c1 + chlorine, ClCl: reverse of the chlorination of a saturated carbon | 28.6
- CCc1cccc(Br)c1 + dimethyl ether, COC -> COCCc1cccc(Br)c1 + methane, C: reverse of the exchange of groups with methane | -5.7
- COCCc1cc(Br)ccc1Cl + hydrogen chloride, Cl -> COCCc1cccc(Br)c1 + chlorine, ClCl: reverse of the chlorination of the aromatic ring | 29.5
- COCCc1cccc(Br)c1Cl + hydrogen chloride, Cl -> COCCc1cccc(Br)c1 + chlorine, ClCl: reverse of the chlorination of the aromatic ring | 27.7
- ClCOCCc1cccc(Br)c1 + hydrogen chloride, Cl -> COCCc1cccc(Br)c1 + chlorine, ClCl: reverse of the chlorination of a saturated carbon | 32.3